Computed positions (bohr) and forces (hartree/bohr, ±0.00018), a distorted molecule. Atoms in the order of the SMILES, hydrogens last

## CP(C)c1ccc(Oc2ccccc2)o1

Energy above the relaxed shape: 0.0242 hartree

atom x y z Fx Fy Fz
C1 4.916 -1.628 -3.001 -0.0091 -0.0190 0.0196
P2 2.864 -1.112 -5.696 -0.0011 -0.0027 -0.0094
C3 1.288 -4.214 -5.783 -0.0121 0.0047 -0.0070
C4 0.468 0.711 -4.169 -0.0129 0.0363 -0.0184
C5 -0.548 3.052 -4.817 0.0027 -0.0249 0.0173
C6 -2.424 3.620 -2.879 0.0113 0.0587 -0.0587
C7 -2.382 1.718 -1.374 -0.0185 -0.0778 0.0792
O8 -3.878 1.087 0.726 0.0317 0.0158 -0.0160
C9 -2.600 0.981 3.066 -0.0461 -0.0291 -0.0072
C10 -4.042 -0.192 4.995 0.0187 0.0262 -0.0433
C11 -2.875 -0.414 7.256 -0.0483 -0.0317 0.0692
C12 -0.488 0.363 7.778 0.0479 0.0280 -0.0163
C13 0.909 1.524 5.791 0.0103 -0.0137 0.0431
C14 -0.177 1.730 3.460 0.0277 0.0263 -0.0438
O15 -0.705 -0.123 -2.047 -0.0087 0.0009 0.0124
H16 5.868 0.069 -2.483 0.0063 0.0155 0.0024
H17 6.379 -3.004 -3.470 -0.0032 -0.0018 0.0007
H18 3.796 -2.276 -1.321 0.0117 0.0025 -0.0146
H19 0.522 -4.755 -3.931 0.0045 -0.0007 -0.0055
H20 -0.284 -4.146 -7.173 0.0093 0.0002 0.0088
H21 2.663 -5.568 -6.488 -0.0002 -0.0037 0.0032
H22 -0.050 4.171 -6.426 0.0016 0.0021 -0.0024
H23 -3.533 5.315 -2.748 -0.0020 -0.0018 0.0017
H24 -5.944 -0.721 4.580 -0.0067 -0.0048 0.0021
H25 -4.055 -1.221 8.886 0.0204 0.0101 -0.0258
H26 0.416 0.248 9.623 -0.0084 -0.0036 -0.0041
H27 2.865 2.161 6.179 -0.0163 -0.0041 -0.0067
H28 0.896 2.552 1.826 -0.0105 -0.0079 0.0196